## Conformers, calculated (gas phase, atoms numbered as in the SMILES, hydrogens last, ±0.4 kJ/mol)

### CC(C)c1cnnc(C(N)=O)c1

conformer  shape                                                  relative energy (kJ/mol)
1          C1-C2-C4-C5 -119°; N7-C8-C9-N10 1°; C8-C9-N10-H21 -1°  0.00
2          C1-C2-C4-C5 62°; N7-C8-C9-N10 0°; C8-C9-N10-H21 -180°  1.00

### CC(C)c1cnnc(OCOB(O)Cc2nnon2)n1

conformer  shape                                                                                              relative energy (kJ/mol)
1          C1-C2-C4-C5 129°; N7-C8-O9-C10 19°; C8-O9-C10-O11 66°; O9-C10-O11-B12 78°; C10-O11-B12-O13 17°     0.00
2          C1-C2-C4-C5 -119°; N7-C8-O9-C10 -2°; C8-O9-C10-O11 174°; O9-C10-O11-B12 52°; C10-O11-B12-O13 -12°  4.18
3          C1-C2-C4-C5 52°; N7-C8-O9-C10 173°; C8-O9-C10-O11 178°; O9-C10-O11-B12 49°; C10-O11-B12-O13 -15°   10.64

### CC(C)c1cnnc2c1[C@@](F)(SCNN)[C@@H]2C#Cc1nnc(Cl)[nH]1

conformer  shape                                                                                                   relative energy (kJ/mol)
1          C1-C2-C4-C5 89°; C9-C10-S12-C13 152°; C10-S12-C13-N14 62°; S12-C13-N14-N15 -77°; C13-N14-N15-H36 -145°  0.00
2          C1-C2-C4-C5 63°; C9-C10-S12-C13 158°; C10-S12-C13-N14 62°; S12-C13-N14-N15 59°; C13-N14-N15-H36 156°    4.37
3          C1-C2-C4-C5 65°; C9-C10-S12-C13 -64°; C10-S12-C13-N14 -70°; S12-C13-N14-N15 -63°; C13-N14-N15-H36 84°   6.98
4          C1-C2-C4-C5 60°; C9-C10-S12-C13 167°; C10-S12-C13-N14 -76°; S12-C13-N14-N15 -77°; C13-N14-N15-H36 81°   7.62
5          C1-C2-C4-C5 64°; C9-C10-S12-C13 166°; C10-S12-C13-N14 -135°; S12-C13-N14-N15 58°; C13-N14-N15-H36 82°   11.07